Relaxed molecules: calculated positions (bohr); atoms in the order of the SMILES, hydrogens last

atom x y z
C1 -4.424 0.285 5.424
C2 -1.918 0.561 5.244
C3 -0.460 0.616 2.923
C4 2.103 0.930 2.714
C5 2.971 0.904 0.174
C6 1.072 0.572 -1.543
C7 1.267 0.406 -4.359
C8 0.497 -2.174 -5.399
S9 -1.806 0.280 -0.033
H10 -5.604 0.074 3.767
H11 -5.346 0.269 7.243
H12 -0.806 0.770 6.951
H13 3.310 1.171 4.342
H14 4.923 1.129 -0.375
H15 3.221 0.815 -4.871
H16 0.103 1.873 -5.225
H17 0.699 -2.226 -7.446
H18 -1.467 -2.594 -4.941
H19 1.665 -3.660 -4.586

Bonds of each atom but hydrogen, with their lengths:
C1: C2 2.528, H10 2.045, H11 2.039
C2: C1 2.528, C3 2.742, H12 2.048
C3: C2 2.742, C4 2.591, S9 3.265
C4: C3 2.591, C5 2.684, H13 2.041
C5: C4 2.684, C6 2.582, H14 2.040
C6: C5 2.582, C7 2.828, S9 3.263
C7: C6 2.828, C8 2.886, H15 2.061, H16 2.063
C8: C7 2.886, H17 2.058, H18 2.060, H19 2.058
S9: C3 3.265, C6 3.263

Double bond: C1=C2
Aromatic bonds: C3:C4, C3:S9, C4:C5, C5:C6, C6:S9

SMILES: C=Cc1ccc(CC)s1

---

atom x y z
C1 -1.774 7.191 -4.485
C2 -0.770 4.945 -3.070
C3 -0.136 2.718 -4.328
C4 0.840 0.662 -3.018
C5 1.201 0.779 -0.415
C6 2.153 -1.504 0.994
O7 3.289 -0.729 3.271
C8 -0.057 -3.304 1.531
S9 1.158 -6.308 2.598
C10 -1.736 -7.474 3.913
O11 2.865 -5.743 4.774
C12 0.584 2.998 0.857
C13 -0.391 5.048 -0.465
H14 -2.636 6.621 -6.264
H15 -0.261 8.522 -4.920
H16 -3.186 8.194 -3.375
H17 -0.401 2.595 -6.353
H18 1.335 -1.045 -4.035
H19 3.525 -2.491 -0.210
H20 3.615 -2.245 4.244
H21 -1.159 -3.669 -0.173
H22 -1.254 -2.490 2.998
H23 -2.349 -6.185 5.392
H24 -1.341 -9.329 4.699
H25 -3.142 -7.620 2.419
H26 0.891 3.106 2.872
H27 -0.866 6.761 0.549

Bonds of each atom but hydrogen, with their lengths:
C1: C2 2.838, H14 2.057, H15 2.062, H16 2.057
C2: C1 2.838, C3 2.635, C13 2.634
C3: C2 2.635, C4 2.626, H17 2.046
C4: C3 2.626, C5 2.631, H18 2.048
C5: C4 2.631, C6 2.847, C12 2.631
C6: C5 2.847, O7 2.660, C8 2.900, H19 2.075
O7: C6 2.660, H20 1.831
C8: C6 2.900, S9 3.412, H21 2.062, H22 2.061
S9: C8 3.412, C10 3.386, O11 2.823
C10: S9 3.386, H23 2.055, H24 2.053, H25 2.057
O11: S9 2.823
C12: C5 2.631, C13 2.627, H26 2.041
C13: C2 2.634, C12 2.627, H27 2.047

Double bond: S9=O11
Aromatic bonds: C2:C3, C2:C13, C3:C4, C4:C5, C5:C12, C12:C13

SMILES: Cc1ccc([C@@H](O)C[S@](C)=O)cc1